Weakest bonds of unstable molecules (computed, gas phase, 298.15 K, ±0.5 kcal/mol)

molecule: weakest bond, bond dissociation enthalpy (kcal/mol)
CN(C)C=CCOO: O-O, 45.6
CN(C[N+](=O)[O-])[N+](=O)[O-]: N-N, 48.6
CC(O[N+](=O)[O-])c1cccs1: N-O, 42.8
CC(=O)C1CCCC1N[N+](=O)[O-]: N-N, 51.2
CC(OO)c1ccc(C#N)cc1: O-O, 45.7
OOC[SiH3]: O-O, 37.4
COOC(=O)CC(C)=O: O-O, 37.8